## Conformers (computed, isolated molecules, atoms numbered as in the SMILES, hydrogens last, from a machine-learned potential, ±0.1 kcal/mol)

### CS(=O)(=O)c1cccc(S(=O)(=O)NCC2CC2)c1

{"conformer": "1", "shape": "C1-S2-C5-C6 97°; C8-C9-S10-O11 -148°; C9-S10-N13-C14 -61°; S10-N13-C14-C15 -178°; N13-C14-C15-C16 -80°", "delta_e_kcal_per_mol": 0.00}
{"conformer": "2", "shape": "C1-S2-C5-C6 95°; C8-C9-S10-O11 -149°; C9-S10-N13-C14 -61°; S10-N13-C14-C15 -175°; N13-C14-C15-C16 -150°", "delta_e_kcal_per_mol": 0.00}
{"conformer": "3", "shape": "C1-S2-C5-C6 97°; C8-C9-S10-O11 -162°; C9-S10-N13-C14 86°; S10-N13-C14-C15 180°; N13-C14-C15-C16 -81°", "delta_e_kcal_per_mol": 0.93}
{"conformer": "4", "shape": "C1-S2-C5-C6 -93°; C8-C9-S10-O11 138°; C9-S10-N13-C14 90°; S10-N13-C14-C15 85°; N13-C14-C15-C16 150°", "delta_e_kcal_per_mol": 1.08}

### CS(=O)(=O)c1cccc(S(=O)(=O)NCCO)c1

{"conformer": "1", "shape": "C1-S2-C5-C6 97°; C8-C9-S10-O11 -23°; C9-S10-N13-C14 64°; S10-N13-C14-C15 172°; N13-C14-C15-O16 60°", "delta_e_kcal_per_mol": 0.00}
{"conformer": "2", "shape": "C1-S2-C5-C6 96°; C8-C9-S10-O11 -155°; C9-S10-N13-C14 -53°; S10-N13-C14-C15 -78°; N13-C14-C15-O16 81°; hydrogen bond O16-H···O12 1.92 Å", "delta_e_kcal_per_mol": 0.26}
{"conformer": "3", "shape": "C1-S2-C5-C6 -111°; C8-C9-S10-O11 -33°; C9-S10-N13-C14 50°; S10-N13-C14-C15 74°; N13-C14-C15-O16 -81°; hydrogen bond O16-H···O12 1.95 Å", "delta_e_kcal_per_mol": 0.75}
{"conformer": "4", "shape": "C1-S2-C5-C6 -97°; C8-C9-S10-O11 136°; C9-S10-N13-C14 61°; S10-N13-C14-C15 -178°; N13-C14-C15-O16 56°", "delta_e_kcal_per_mol": 0.87}
{"conformer": "5", "shape": "C1-S2-C5-C6 -98°; C8-C9-S10-O11 154°; C9-S10-N13-C14 -61°; S10-N13-C14-C15 -93°; N13-C14-C15-O16 78°; hydrogen bond O16-H···O11 1.96 Å", "delta_e_kcal_per_mol": 1.17}

### CS(=O)(=O)c1cccc(S(=O)(=O)NC[N+](=O)[O-])c1

{"conformer": "1", "shape": "C1-S2-C5-C6 86°; C8-C9-S10-O11 3°; C9-S10-N13-C14 62°; S10-N13-C14-N15 -87°; N13-C14-N15-O16 154°", "delta_e_kcal_per_mol": 0.00}
{"conformer": "2", "shape": "C1-S2-C5-C6 92°; C8-C9-S10-O11 -163°; C9-S10-N13-C14 66°; S10-N13-C14-N15 -88°; N13-C14-N15-O16 -19°", "delta_e_kcal_per_mol": 0.81}
{"conformer": "3", "shape": "C1-S2-C5-C6 -96°; C8-C9-S10-O11 158°; C9-S10-N13-C14 -102°; S10-N13-C14-N15 -78°; N13-C14-N15-O16 -17°", "delta_e_kcal_per_mol": 2.36}
{"conformer": "4", "shape": "C1-S2-C5-C6 93°; C8-C9-S10-O11 -136°; C9-S10-N13-C14 -96°; S10-N13-C14-N15 -78°; N13-C14-N15-O16 163°", "delta_e_kcal_per_mol": 2.43}

### CSCNS(=O)(=O)c1cccc(C(C)C)c1

{"conformer": "1", "shape": "C1-S2-C3-N4 67°; S2-C3-N4-S5 -166°; C3-N4-S5-O6 52°; N4-S5-C8-C9 -86°; C11-C12-C13-C14 -114°", "delta_e_kcal_per_mol": 0.00}
{"conformer": "2", "shape": "C1-S2-C3-N4 -67°; S2-C3-N4-S5 166°; C3-N4-S5-O6 178°; N4-S5-C8-C9 -90°; C11-C12-C13-C14 -119°", "delta_e_kcal_per_mol": 0.12}
{"conformer": "3", "shape": "C1-S2-C3-N4 -66°; S2-C3-N4-S5 165°; C3-N4-S5-O6 -51°; N4-S5-C8-C9 88°; C11-C12-C13-C14 -65°", "delta_e_kcal_per_mol": 0.19}
{"conformer": "4", "shape": "C1-S2-C3-N4 -67°; S2-C3-N4-S5 167°; C3-N4-S5-O6 -51°; N4-S5-C8-C9 -92°; C11-C12-C13-C14 61°", "delta_e_kcal_per_mol": 0.22}
{"conformer": "5", "shape": "C1-S2-C3-N4 -65°; S2-C3-N4-S5 160°; C3-N4-S5-O6 34°; N4-S5-C8-C9 113°; C11-C12-C13-C14 -113°", "delta_e_kcal_per_mol": 0.82}

### CSCNS(=O)(=O)c1cccc(C(F)(F)F)c1

{"conformer": "1", "shape": "C1-S2-C3-N4 68°; S2-C3-N4-S5 -164°; C3-N4-S5-O6 -179°; N4-S5-C8-C9 -90°; C11-C12-C13-F14 -94°", "delta_e_kcal_per_mol": 0.00}
{"conformer": "2", "shape": "C1-S2-C3-N4 -67°; S2-C3-N4-S5 162°; C3-N4-S5-O6 179°; N4-S5-C8-C9 88°; C11-C12-C13-F14 156°", "delta_e_kcal_per_mol": 0.02}
{"conformer": "3", "shape": "C1-S2-C3-N4 -67°; S2-C3-N4-S5 163°; C3-N4-S5-O6 179°; N4-S5-C8-C9 -91°; C11-C12-C13-F14 147°", "delta_e_kcal_per_mol": 0.08}
{"conformer": "4", "shape": "C1-S2-C3-N4 67°; S2-C3-N4-S5 -158°; C3-N4-S5-O6 -177°; N4-S5-C8-C9 96°; C11-C12-C13-F14 -75°", "delta_e_kcal_per_mol": 0.13}
{"conformer": "5", "shape": "C1-S2-C3-N4 66°; S2-C3-N4-S5 -161°; C3-N4-S5-O6 -164°; N4-S5-C8-C9 -113°; C11-C12-C13-F14 13°", "delta_e_kcal_per_mol": 0.91}

### CSCNS(=O)(=O)c1cccc(C)c1

{"conformer": "1", "shape": "C1-S2-C3-N4 -67°; S2-C3-N4-S5 165°; C3-N4-S5-O6 -51°; N4-S5-C8-C9 87°", "delta_e_kcal_per_mol": 0.00}
{"conformer": "2", "shape": "C1-S2-C3-N4 67°; S2-C3-N4-S5 -165°; C3-N4-S5-O6 -178°; N4-S5-C8-C9 90°", "delta_e_kcal_per_mol": 0.00}
{"conformer": "3", "shape": "C1-S2-C3-N4 67°; S2-C3-N4-S5 -167°; C3-N4-S5-O6 52°; N4-S5-C8-C9 -85°", "delta_e_kcal_per_mol": 0.03}
{"conformer": "4", "shape": "C1-S2-C3-N4 66°; S2-C3-N4-S5 -160°; C3-N4-S5-O6 -32°; N4-S5-C8-C9 -109°", "delta_e_kcal_per_mol": 0.95}
{"conformer": "5", "shape": "C1-S2-C3-N4 -65°; S2-C3-N4-S5 149°; C3-N4-S5-O6 31°; N4-S5-C8-C9 101°", "delta_e_kcal_per_mol": 0.98}